**Calculated vibrations (gas phase, harmonic)**

**Nc1c(O)c(S)cc(S(=O)(=O)Nc2ccccc2NO)c1O, C12H13N3O5S2**

Vibrational wavenumbers, cm⁻¹: 24, 31, 57, 88, 99, 119, 129, 158, 169, 171, 197, 225, 242, 242, 292, 298, 316, 321, 336, 343, 349, 372, 384, 406, 423, 451, 467, 515, 521, 547, 566, 578, 585, 596, 619, 633, 647, 651, 662, 696, 729, 732, 751, 762, 766, 779, 796, 850, 865, 884, 908, 944, 949, 965, 976, 994, 1023, 1029, 1067, 1136, 1168, 1176, 1183, 1227, 1231, 1253, 1274, 1302, 1306, 1323, 1332, 1363, 1386, 1415, 1436, 1443, 1469, 1498, 1510, 1516, 1546, 1627, 1644, 1655, 1658, 1667, 2671, 3170, 3196, 3207, 3218, 3219, 3518, 3526, 3542, 3562, 3670, 3673, 3710
Zero-point energy: 161.4 kcal/mol
Entropy at 298.15 K (vibrations below 60 cm^-1 counted as 60): 601.5 J/(mol K)
Rotational constants (GHz): 0.309, 0.229, 0.198

**N#C[C@H]1CC[C@@H]1c1ccc(C(F)(F)F)cc1, C12H10F3N**

Vibrational wavenumbers, cm⁻¹: 7, 22, 55, 66, 133, 139, 160, 216, 239, 252, 333, 376, 406, 422, 436, 482, 522, 532, 568, 586, 606, 644, 665, 737, 768, 796, 814, 856, 860, 924, 945, 966, 978, 995, 1014, 1037, 1067, 1091, 1094, 1109, 1135, 1178, 1207, 1208, 1221, 1231, 1247, 1251, 1270, 1275, 1326, 1344, 1353, 1359, 1392, 1442, 1492, 1511, 1563, 1626, 1670, 2286, 3052, 3069, 3083, 3089, 3137, 3154, 3178, 3187, 3211, 3212
Zero-point energy: 122.8 kcal/mol
Entropy at 298.15 K (vibrations below 60 cm^-1 counted as 60): 494.8 J/(mol K)
Rotational constants (GHz): 1.289, 0.234, 0.208

**NS(=O)(=O)[C@H]1CCCNCC1, C6H14N2O2S**

Vibrational wavenumbers, cm⁻¹: 63, 90, 129, 184, 195, 226, 234, 282, 340, 344, 369, 416, 447, 489, 514, 528, 585, 651, 719, 780, 814, 849, 895, 908, 911, 946, 966, 1050, 1056, 1076, 1091, 1117, 1140, 1181, 1202, 1207, 1238, 1263, 1281, 1302, 1325, 1335, 1371, 1387, 1394, 1402, 1412, 1423, 1481, 1485, 1497, 1505, 1512, 1523, 1593, 2967, 2976, 3033, 3044, 3058, 3067, 3077, 3079, 3082, 3098, 3108, 3538, 3566, 3649
Zero-point energy: 135.9 kcal/mol
Entropy at 298.15 K (vibrations below 60 cm^-1 counted as 60): 431.2 J/(mol K)
Rotational constants (GHz): 1.847, 0.651, 0.561

**CCc1ccc(OC(=O)C[C@H]2CC[C@H](S)SC2)c(OC(F)(F)F)c1, C16H19F3O3S2**

Vibrational wavenumbers, cm⁻¹: 7, 19, 26, 29, 34, 44, 63, 77, 86, 90, 116, 130, 172, 185, 210, 218, 224, 251, 255, 265, 300, 311, 331, 350, 370, 393, 409, 421, 441, 470, 502, 518, 523, 540, 574, 609, 616, 634, 651, 684, 698, 700, 713, 745, 750, 766, 794, 815, 833, 850, 852, 882, 890, 909, 918, 941, 964, 971, 978, 986, 1005, 1006, 1059, 1083, 1092, 1101, 1128, 1140, 1155, 1160, 1170, 1202, 1204, 1211, 1230, 1243, 1258, 1270, 1271, 1295, 1302, 1306, 1310, 1312, 1327, 1330, 1362, 1375, 1380, 1399, 1415, 1424, 1460, 1462, 1472, 1486, 1494, 1496, 1504, 1515, 1549, 1640, 1663, 1820, 2674, 3027, 3036, 3038, 3045, 3047, 3049, 3062, 3069, 3085, 3088, 3088, 3101, 3118, 3120, 3121, 3181, 3198, 3210
Zero-point energy: 208.1 kcal/mol
Entropy at 298.15 K (vibrations below 60 cm^-1 counted as 60): 687.2 J/(mol K)
Rotational constants (GHz): 0.450, 0.099, 0.089

**C=Cc1ccccc1CCCc1cnc(C(C)(C)C)c(C)c1, C21H27N**

Vibrational wavenumbers, cm⁻¹: 27, 36, 52, 65, 69, 79, 92, 121, 162, 170, 196, 214, 224, 229, 238, 249, 262, 288, 295, 306, 317, 343, 365, 377, 387, 414, 430, 458, 470, 485, 502, 512, 533, 561, 573, 594, 601, 660, 666, 712, 738, 757, 784, 786, 816, 850, 862, 877, 890, 916, 929, 946, 948, 954, 955, 964, 970, 997, 1000, 1021, 1025, 1040, 1042, 1047, 1051, 1064, 1070, 1083, 1116, 1121, 1171, 1176, 1202, 1207, 1220, 1235, 1244, 1246, 1255, 1267, 1284, 1310, 1313, 1318, 1328, 1336, 1372, 1387, 1390, 1395, 1400, 1417, 1429, 1445, 1452, 1468, 1481, 1483, 1486, 1488, 1491, 1496, 1496, 1499, 1504, 1511, 1521, 1524, 1529, 1598, 1614, 1650, 1652, 1674, 3019, 3028, 3030, 3034, 3038, 3039, 3045, 3060, 3070, 3087, 3102, 3103, 3109, 3112, 3120, 3139, 3142, 3142, 3145, 3150, 3155, 3159, 3170, 3177, 3190, 3202, 3239
Zero-point energy: 268.6 kcal/mol
Entropy at 298.15 K (vibrations below 60 cm^-1 counted as 60): 631.4 J/(mol K)
Rotational constants (GHz): 0.463, 0.231, 0.206

**CCc1c(P(C)C)c(CN)cc2nnsc12, C11H16N3PS**

Vibrational wavenumbers, cm⁻¹: 45, 67, 84, 107, 123, 140, 153, 168, 178, 196, 202, 210, 223, 274, 279, 299, 322, 338, 355, 369, 384, 472, 517, 539, 555, 562, 649, 659, 682, 700, 728, 732, 775, 810, 826, 844, 867, 884, 889, 906, 923, 944, 965, 1011, 1058, 1091, 1096, 1116, 1123, 1163, 1192, 1269, 1288, 1322, 1330, 1336, 1356, 1364, 1384, 1391, 1414, 1428, 1442, 1466, 1469, 1476, 1478, 1494, 1504, 1508, 1520, 1574, 1624, 1651, 3033, 3037, 3041, 3044, 3058, 3111, 3118, 3120, 3120, 3127, 3130, 3143, 3171, 3195, 3489, 3580
Zero-point energy: 162.1 kcal/mol
Entropy at 298.15 K (vibrations below 60 cm^-1 counted as 60): 547.0 J/(mol K)
Rotational constants (GHz): 0.635, 0.350, 0.249